# Geometry, computed (gas phase, Å, at the energy minimum)

## CP(C)[C@]12CC[C@@H](C(N)=O)C[C@@H]1CC2, C11H20NOP

34
CP(C)[C@]12CC[C@@H](C(N)=O)C[C@@H]1CC2 C11H20NOP
H -1.0732 2.4124 -1.6229
C 1.4982 0.1870 -0.7188
C -0.6828 1.3910 -1.5793
H -2.7657 1.5519 -3.1106
N -2.0809 0.9504 -3.5260
H 3.0776 0.5474 1.8235
H -0.1434 0.2986 4.0734
P 0.6358 0.6320 1.8413
H 2.4166 -0.9203 2.5700
C 2.2971 0.1600 2.4753
H -0.1293 -1.2698 3.2536
C 0.8117 1.4859 -1.1977
H 0.9886 -2.3315 1.5954
H 1.3531 1.8687 -2.0627
C -1.5513 0.5788 -0.5758
C -0.7703 -0.6892 -0.3411
H 2.4284 0.6138 3.4575
H 2.4966 0.4357 -0.3525
C -0.3644 -0.2118 3.1352
H -0.5309 -1.0944 -1.3323
H 0.8943 2.2303 -0.4059
C -0.9908 -1.9357 0.5339
H 0.9949 -2.5756 -0.1624
C 0.5995 -0.4727 0.3255
C -0.8390 0.8087 -2.9790
H -1.4868 -2.7814 0.0623
H -2.2062 0.6611 -4.4786
H 1.6171 -0.4974 -1.5606
H -2.5424 0.3984 -0.9955
H -1.6745 1.1496 0.3468
H -1.4649 -1.7287 1.4880
O 0.0537 0.2338 -3.5735
H -1.4291 -0.0947 2.9415
C 0.5626 -1.9922 0.6522

Rotational constants (GHz): 1.189, 0.409, 0.385

## CP(C)[C@]12CC[C@H](OCn3cnnn3)C[C@H]1[C@@H](C(=O)O)C[C@@]2(F)Br, C14H21BrFN4O3P

45
CP(C)[C@]12CC[C@H](OCn3cnnn3)C[C@H]1[C@@H](C(=O)O)C[C@@]2(F)Br C14H21BrFN4O3P
H 2.6969 -1.8400 -1.2694
N 0.1428 -4.8292 -2.5808
N 1.1061 -5.4511 -1.8452
H -2.0305 -0.8135 -0.3231
N 0.2359 -3.5491 -2.4744
H 1.5169 1.9434 3.2837
H -1.3027 0.5579 -4.1537
H 1.0739 0.1069 2.1256
O 1.2110 -1.6744 0.0467
H -0.5550 -2.7505 0.0994
H -3.2752 1.9048 -0.4688
H 3.0990 2.6112 0.8255
F -1.8412 2.7710 2.0898
C 1.0899 2.8442 2.8442
H -0.4042 0.3658 3.0200
C -0.2122 -1.7280 0.2800
H -0.9281 -1.0750 -1.6540
C -1.8327 1.2094 -2.4811
O -0.8593 0.9133 -3.3724
H 2.6343 -4.5981 -0.6252
C -1.8449 1.7492 1.1691
C -0.4322 1.1435 1.0125
O -2.9984 1.0390 -2.7153
Br -3.2021 0.5176 1.8904
H 2.5185 0.9445 0.9766
H 0.5941 0.6410 -0.8367
C 1.7932 -4.4857 -1.2844
C -1.2401 1.7362 -1.2027
C -0.4253 0.6520 -0.4550
C -0.4073 -1.3660 1.7349
C -2.2813 2.2554 -0.2085
H 2.3606 1.8250 -0.5588
C -0.9787 -0.7627 -0.6100
H 1.1596 -1.3001 -1.9980
P 0.7216 2.6699 1.0551
N 1.2836 -3.3040 -1.6626
C 1.6163 -1.9514 -1.2519
H 0.1960 -2.0316 2.3536
H 1.8120 3.6543 2.9460
H -1.4509 -1.5460 1.9811
H -0.5541 2.5369 -1.4792
C -0.0122 0.0838 2.0415
H -2.2968 3.3428 -0.1750
C 2.3142 1.9158 0.5248
H 0.1891 3.1217 3.3856

Rotational constants (GHz): 0.266, 0.127, 0.122

## CP(C)[C@]12CC[C@@H](OCn3cnnn3)C[C@H]1[C@H](C(=O)O)C[C@@]2(F)Br, C14H21BrFN4O3P

45
CP(C)[C@]12CC[C@@H](OCn3cnnn3)C[C@H]1[C@H](C(=O)O)C[C@@]2(F)Br C14H21BrFN4O3P
P 1.0648 -2.8308 0.6514
H -0.4238 -4.2902 1.9189
C -1.0997 1.6178 -2.9911
Br -1.8331 -1.8670 3.1463
H -0.5656 1.1666 2.9622
H 0.6943 -3.4582 3.0165
H -1.9755 0.6908 2.0293
H 1.6167 -0.8537 -1.4641
H 2.6496 -1.7969 2.2588
C -0.8944 0.6175 2.0827
H -0.0703 -0.6689 -3.0915
F 0.6567 -0.8717 3.0374
O -0.1551 3.3429 1.4871
H -1.9590 1.7474 -3.6453
O -1.3604 0.5839 -2.0958
H -2.0001 -1.8514 -2.0447
C -0.4542 -0.8378 2.2241
H -0.2019 1.4293 -3.5810
H -0.4207 -2.5568 -1.7050
H 1.1897 3.2366 -2.1155
H 0.3521 4.1617 1.3993
C 0.6270 -0.0676 0.2690
C 2.6934 -2.2514 1.2721
N -0.9182 2.8913 -2.3182
N -0.1791 4.6725 -1.3411
H -1.0216 1.3276 0.0541
H 1.2631 -4.7919 1.9911
C -1.0650 -1.7000 -1.5062
C -0.2348 1.1007 0.7739
H -2.0805 -0.8286 0.1782
N -1.5419 4.6625 -1.3471
C 0.1812 3.5682 -1.9490
O 1.6882 2.5284 0.5072
C -0.3770 -0.4677 -2.0598
C -0.0713 -1.3382 0.8209
C 0.5959 -3.9310 2.0415
H -1.8007 -2.5456 0.3278
H 1.6012 0.0335 0.7477
N -1.9928 3.6067 -1.9266
C 0.8545 -0.1020 -1.2402
C -1.3430 -1.6137 -0.0073
H 3.1498 -1.5565 0.5689
C 0.5618 2.3691 0.9099
H 3.3325 -3.1342 1.3147
H 1.2670 0.8568 -1.5614

Rotational constants (GHz): 0.327, 0.130, 0.121

## CP(C)[C@]12CC[C@](S)(S(=O)(=O)c3cnncn3)N[C@@H]1SCOC2, C12H19N4O3PS3

42
CP(C)[C@]12CC[C@](S)(S(=O)(=O)c3cnncn3)N[C@@H]1SCOC2 C12H19N4O3PS3
C 1.0750 0.0957 -1.9559
H 1.7793 0.9570 -0.1210
S 1.0699 1.7818 -2.6501
C 0.3788 2.7499 -1.3014
C -2.1452 0.2235 1.8206
C 0.5992 3.9557 0.5541
H 0.3476 -3.4087 0.6248
P -0.3566 0.2954 1.4249
S -2.3149 -1.7117 -0.8613
H -1.6827 2.5111 -1.9353
H -3.1489 -3.5142 0.4291
H 0.1351 0.7220 3.7339
H -2.7417 0.4952 0.9551
H -0.8351 -0.2025 -2.5545
C 1.9448 0.0497 -0.6988
H -0.2496 -0.9914 3.5400
H 1.2289 4.4106 1.3045
H 0.3400 -2.5894 2.1912
C -0.1199 -2.5995 1.2062
N -0.3125 -0.1825 -1.6837
N -1.5301 3.6087 -0.1993
C 1.6265 -1.1622 0.1744
H 1.9475 -2.0772 -0.3323
N 1.2069 3.2744 -0.4259
C -1.0022 2.9211 -1.2051
O 0.0844 1.8229 -3.6897
C -2.1432 -3.1758 0.1988
S 1.7075 -1.0054 -3.2838
H -2.4620 -0.7468 2.1950
H 2.9243 -0.4505 -3.3589
H -2.2970 0.9825 2.5908
O 2.4215 2.1810 -2.8777
H -0.0762 -2.2684 -1.3941
N -0.7081 4.1333 0.7086
C 0.1163 -1.2770 0.4754
H 1.3480 -0.3628 3.0709
C -0.5321 -1.3914 -0.9080
H -1.6075 -3.9505 -0.3593
H 2.2028 -1.0908 1.0986
H 2.9896 0.0447 -1.0023
C 0.2801 -0.1489 3.0948
O -1.4884 -2.9085 1.4067

Rotational constants (GHz): 0.284, 0.198, 0.152